**Heats of reaction (computed, gas phase, 298.15 K, ±1.8 to 5 kJ/mol)**

| reaction | ΔH (kJ/mol) | Gibbs energy of reaction (kJ/mol) |
| --- | --- | --- |
| CC(=O)OC1CC([N+](=O)[O-])CO1 + water (O) → acetic acid (CC(=O)O) + O=[N+]([O-])C1COC(O)C1 | 2 | -6 |
| BrN1CCC(Cc2ccccc2)CC1 + chlorine (ClCl) → ClC1CN(Br)CCC1Cc1ccccc1 + hydrogen chloride (Cl) | -128 | -124 |
| CC(=N)CCl + methane (C) → ethane (CC) + N=CCCl | 36 | 34 |
| O=CC1CCCSC1 + hydrogen cyanide (C#N) → N#CC(O)C1CCCSC1 | -57 | -7 |
| O=NC(Cl)C[N+](=O)[O-] + 3 hydrogen ([H][H]) → NCC(Cl)N=O + 2 water (O) | -452 | -441 |
| CC(=O)OC=CC(=O)OCc1ccco1 + water (O) → CC(=O)OC(O)CC(=O)OCc1ccco1 | -73 | -21 |
| FC(F)C1CNOC1 + chlorine (ClCl) → FC(F)(Cl)C1CNOC1 + hydrogen chloride (Cl) | -126 | -122 |
| C=Cc1ccc2ccoc2c1 + chlorine (ClCl) → C=Cc1cc(Cl)c2ccoc2c1 + hydrogen chloride (Cl) | -124 | -122 |
| CCc1cc(C(C)C)nc(C)c1Oc1cccc(C(N)=O)n1 + chlorine (ClCl) → CCc1c(Cl)c(C(C)C)nc(C)c1Oc1cccc(C(N)=O)n1 + hydrogen chloride (Cl) | -119 | -115 |
| Clc1ccc2c(c1)CC2 + nitric acid (O[N+](=O)[O-]) → O=[N+]([O-])c1c(Cl)ccc2c1CC2 + water (O) | -100 | -94 |
| COCCSCC(F)(F)F + methane (C) → CCSCC(F)(F)F + dimethyl ether (COC) | 27 | 17 |